# Calculated enthalpies of isomers of C6H10O2 (gas phase, 298.15 K, machine-learned potential, ±0.18 kcal/mol)

| isomer | ΔH relative to the lowest isomer listed (kcal/mol) |
| --- | --- |
| CC(=O)[C@H]1C[C@@H]1CO | 0.1 |
| CC(=O)[C@H]1C[C@H]1CO | 0.0 |